## Enthalpies of isomers (calculated, gas phase, 298.15 K)

### C7H10OS (±0.19 kcal/mol)

isomer: relative enthalpy (kcal/mol)
- C#C[C@@H]1C[C@@H](OC)CS1: 0.0
- C#C[C@@H]1C[C@H](OC)CS1: 0.9

### C11H13NO4 (±0.7 kcal/mol)

- CC(=O)OCOC(=O)Cc1ccc(N)cc1: 0.0
- O=C(CCCO)OC(=O)Cc1ccncc1: 14.1
- COc1ccc(CC(=O)OC(=O)CN)cc1: 19.6

### C12H14N2O (±0.2 kcal/mol)

- CN(C)CO/C=C\c1ccc(C#N)cc1: 0.0
- CN(C)CO/C=C/c1ccc(C#N)cc1: 0.8

### C3H4N2O5 (±0.2 kcal/mol)

- O=C(O)/C(C[N+](=O)[O-])=N/O: 0.0
- O=C(O)/C(C[N+](=O)[O-])=N\O: 2.3